## Reaction energies, computed (isolated molecules, 298.15 K, from a machine-learned potential, ±3 kJ/mol)

reaction: heat of reaction (kJ/mol), ΔG (kJ/mol)
NC(=O)c1cccc(Br)n1 + O (water) = N (ammonia) + O=C(O)c1cccc(Br)n1: 18.1, 19.8
NC(=O)c1cccc(C(=O)O)n1 + O (water) = N (ammonia) + O=C(O)c1cccc(C(=O)O)n1: 20.5, 22.1
NC(=O)c1cccc(C(=O)O)n1 + CO (methanol) = COC(=O)c1cccc(C(N)=O)n1 + O (water): -18.3, -13.3
NC(=O)c1cccc(C(N)=O)n1 + O[N+](=O)[O-] (nitric acid) = NC(=O)c1ccc([N+](=O)[O-])c(C(N)=O)n1 + O (water): -80.0, -74.7
NC(=O)c1cccc(C(N)=O)n1 + ClCl (chlorine) = NC(=O)c1cc(Cl)cc(C(N)=O)n1 + Cl (hydrogen chloride): -118.6, -116.2
NC(=O)c1cccc(C=O)n1 + O (water) = NC(=O)c1cccc(C(O)O)n1: -21.0, 25.8
NC(=O)c1cccc(C=O)n1 + OO (hydrogen peroxide) = NC(=O)c1cccc(C(=O)O)n1 + O (water): -360.5, -354.2